Acidities, computed (gas phase, 298.15 K, ±2 kJ/mol)

CP(C)C1CCC1CN

{"ion_formed": "CP(C)C1CCC1C[NH-]", "atom": "N", "deprotonation_enthalpy_kj_per_mol": 1623.1}

CC(C#N)CS(C)(=O)=O

{"ion_formed": "C[C-](C#N)CS(C)(=O)=O", "atom": "C", "deprotonation_enthalpy_kj_per_mol": 1480.3}
{"ion_formed": "CC(C#N)[CH-]S(C)(=O)=O", "atom": "C", "deprotonation_enthalpy_kj_per_mol": 1483.6}
{"ion_formed": "[CH2-]S(=O)(=O)CC(C)C#N", "atom": "C", "deprotonation_enthalpy_kj_per_mol": 1489.6}

CC(=O)C1CCC(C=O)C1=O

{"ion_formed": "CC(=O)C1CC[C-](C=O)C1=O", "atom": "C", "deprotonation_enthalpy_kj_per_mol": 1378.2}
{"ion_formed": "CC(=O)[C-]1CCC(C=O)C1=O", "atom": "C", "deprotonation_enthalpy_kj_per_mol": 1388.5}
{"ion_formed": "[CH2-]C(=O)C1CCC(C=O)C1=O", "atom": "C", "deprotonation_enthalpy_kj_per_mol": 1480.1}